Calculated conformers (gas phase, atoms numbered as in the SMILES, hydrogens last, ±0.4 kJ/mol)

CC(C)(C)[C@H]1CCC[C@H](C(=O)NC2CCC2)C1:

conformer: shape, ΔE (kJ/mol)
1: C1-C2-C5-C6 -69°; C8-C9-C10-O11 9°; C9-C10-N12-C13 177°; C10-N12-C13-C14 130°; C2 on C5 equatorial; C10 on C9 axial, 0.00
2: C1-C2-C5-C6 -65°; C8-C9-C10-O11 -151°; C9-C10-N12-C13 -179°; C10-N12-C13-C14 99°; C2 on C5 equatorial; C10 on C9 axial, 1.56
3: C1-C2-C5-C6 -63°; C8-C9-C10-O11 -135°; C9-C10-N12-C13 176°; C10-N12-C13-C14 144°; C2 on C5 equatorial; C10 on C9 axial, 1.74
4: C1-C2-C5-C6 60°; C8-C9-C10-O11 -157°; C9-C10-N12-C13 -178°; C10-N12-C13-C14 86°; C2 on C5 equatorial; C10 on C9 axial, 1.85

CC(C)(C)[C@H]1CCC[C@@H](C(=O)NC2CCC2)C1:

1: C1-C2-C5-C6 -65°; C8-C9-C10-O11 53°; C9-C10-N12-C13 -178°; C10-N12-C13-C14 111°; C2 on C5 equatorial; C10 on C9 equatorial, 0.00
2: C1-C2-C5-C6 -65°; C8-C9-C10-O11 51°; C9-C10-N12-C13 -174°; C10-N12-C13-C14 -152°; C2 on C5 equatorial; C10 on C9 equatorial, 0.20
3: C1-C2-C5-C6 -180°; C8-C9-C10-O11 78°; C9-C10-N12-C13 173°; C10-N12-C13-C14 164°; C2 on C5 equatorial; C10 on C9 equatorial, 0.96
4: C1-C2-C5-C6 -66°; C8-C9-C10-O11 -168°; C9-C10-N12-C13 176°; C10-N12-C13-C14 172°; C2 on C5 equatorial; C10 on C9 equatorial, 4.40
5: C1-C2-C5-C6 55°; C8-C9-C10-O11 -122°; C9-C10-N12-C13 176°; C10-N12-C13-C14 154°; C2 on C5 equatorial; C10 on C9 equatorial, 6.02

CC(C)(C)[C@H]1CCC[C@@H](C(=O)Nc2ccc(OCF)cc2)CC1:

1: C1-C2-C5-C6 -175°; C8-C9-C10-O11 39°; C9-C10-N12-C13 -174°; C10-N12-C13-C14 175°; C15-C16-O17-C18 160°, 0.00
2: C1-C2-C5-C6 164°; C8-C9-C10-O11 39°; C9-C10-N12-C13 -172°; C10-N12-C13-C14 169°; C15-C16-O17-C18 21°, 0.87
3: C1-C2-C5-C6 171°; C8-C9-C10-O11 58°; C9-C10-N12-C13 -178°; C10-N12-C13-C14 -5°; C15-C16-O17-C18 160°, 2.05
4: C1-C2-C5-C6 -54°; C8-C9-C10-O11 46°; C9-C10-N12-C13 -175°; C10-N12-C13-C14 177°; C15-C16-O17-C18 180°, 13.57
5: C1-C2-C5-C6 48°; C8-C9-C10-O11 -87°; C9-C10-N12-C13 -176°; C10-N12-C13-C14 179°; C15-C16-O17-C18 20°, 15.98

CC(C)(C)[C@H]1CCC[C@H](C(=O)Nc2ccccc2)C1:

1: C1-C2-C5-C6 173°; C8-C9-C10-O11 22°; C9-C10-N12-C13 -180°; C10-N12-C13-C14 -176°; C2 on C5 equatorial; C10 on C9 axial, 0.00
2: C1-C2-C5-C6 -171°; C8-C9-C10-O11 -63°; C9-C10-N12-C13 -178°; C10-N12-C13-C14 -179°; C2 on C5 axial; C10 on C9 equatorial, 16.64
3: C1-C2-C5-C6 -169°; C8-C9-C10-O11 -46°; C9-C10-N12-C13 175°; C10-N12-C13-C14 -174°; C2 on C5 axial; C10 on C9 equatorial, 16.69
4: C1-C2-C5-C6 -70°; C8-C9-C10-O11 -106°; C9-C10-N12-C13 -173°; C10-N12-C13-C14 -2°, 17.58
5: C1-C2-C5-C6 -53°; C8-C9-C10-O11 -74°; C9-C10-N12-C13 -176°; C10-N12-C13-C14 179°, 17.61

CC(C)(C)[C@H]1CCC[C@@H](C(=O)Nc2ccccc2)C1:

1: C1-C2-C5-C6 -60°; C8-C9-C10-O11 54°; C9-C10-N12-C13 -178°; C10-N12-C13-C14 177°; C2 on C5 equatorial; C10 on C9 equatorial, 0.00
2: C1-C2-C5-C6 -62°; C8-C9-C10-O11 70°; C9-C10-N12-C13 177°; C10-N12-C13-C14 -175°; C2 on C5 equatorial; C10 on C9 equatorial, 0.06
3: C1-C2-C5-C6 59°; C8-C9-C10-O11 39°; C9-C10-N12-C13 -173°; C10-N12-C13-C14 170°; C2 on C5 equatorial; C10 on C9 equatorial, 0.54
4: C1-C2-C5-C6 56°; C8-C9-C10-O11 -165°; C9-C10-N12-C13 177°; C10-N12-C13-C14 1°; C2 on C5 equatorial; C10 on C9 equatorial, 3.60

CC(C)(C)[C@H]1CCC[C@H]([C@H](N)CO)[C@@]1(Br)NO:

1: C1-C2-C5-C6 79°; C8-C9-C10-N11 63°; C9-C10-N11-H36 67°; C9-C10-C12-O13 -178°; C10-C12-O13-H40 -42°; C2 on C5 axial; C10 on C9 equatorial; Br15 on C14 axial; N16 on C14 equatorial; hydrogen bond O13-H···N11 2.18 Å, 0.00
2: C1-C2-C5-C6 47°; C8-C9-C10-N11 155°; C9-C10-N11-H36 170°; C9-C10-C12-O13 59°; C10-C12-O13-H40 44°; hydrogen bond N11-H···O17 2.23 Å; hydrogen bond O13-H···N11 2.22 Å, 2.70
3: C1-C2-C5-C6 163°; C8-C9-C10-N11 159°; C9-C10-N11-H36 -44°; C9-C10-C12-O13 177°; C10-C12-O13-H40 -37°; hydrogen bond N11-H···O17 2.05 Å; hydrogen bond O13-H···N11 2.07 Å, 5.42